Bonds broken and formed, calculated (isolated molecules, 298.15 K, bond dissociation enthalpies in kcal/mol, from a machine-learned potential, ±0.6 kcal/mol)

CSCC=Cc1cccc(C(C)C)c1 + F -> CC(C)F + CSCC=Cc1ccccc1: ΔH 9.2 kcal/mol
  broken: C-C in CSCC=Cc1cccc(C(C)C)c1 100.7, F-H in F 136.3
  formed: C-F in CC(C)F 115.3, C-H in CSCC=Cc1ccccc1 112.5